Bond dissociation enthalpies of Cc1ccc(O)o1 (computed, gas phase, 298.15 K, some bonds left out, from a machine-learned potential, ±0.4 kcal/mol)

{"bond": "C-O", "radicals_formed": "Cc1cc[c]o1 + [OH]", "bond_dissociation_enthalpy_kcal_per_mol": 117.5}
{"bond": "C-H", "radicals_formed": "[CH2]c1ccc(O)o1 + [H]", "bond_dissociation_enthalpy_kcal_per_mol": 85.1}
{"bond": "C-H", "radicals_formed": "Cc1[c]cc(O)o1 + [H]", "bond_dissociation_enthalpy_kcal_per_mol": 119.5}
{"bond": "C-H", "radicals_formed": "Cc1c[c]c(O)o1 + [H]", "bond_dissociation_enthalpy_kcal_per_mol": 121.5}
{"bond": "O-H", "radicals_formed": "Cc1ccc([O])o1 + [H]", "bond_dissociation_enthalpy_kcal_per_mol": 65.0}